Calculated deprotonation enthalpy by substituent (isolated molecules, 298.15 K, ±0.02 eV)

substituent: molecule; product; deprotonation enthalpy (eV)
- nitro: O=[N+]([O-])CSCC1CC1; O=[N+]([O-])[CH-]SCC1CC1; 14.972
- formyl: O=CCSCC1CC1; O=C[CH-]SCC1CC1; 15.326
- carboxy: O=C(O)CSCC1CC1; O=C(O)[CH-]SCC1CC1; 15.398
- methylsulfonyl: CS(=O)(=O)CSCC1CC1; CS(=O)(=O)[CH-]SCC1CC1; 15.408
- acetyl: CC(=O)CSCC1CC1; CC(=O)[CH-]SCC1CC1; 15.432
- cyano: N#CCSCC1CC1; N#C[CH-]SCC1CC1; 15.507
- methoxycarbonyl: COC(=O)CSCC1CC1; COC(=O)[CH-]SCC1CC1; 15.553
- carbamoyl: NC(=O)CSCC1CC1; NC(=O)[CH-]SCC1CC1; 15.691